Conformers (computed, isolated molecules, atoms numbered as in the SMILES, hydrogens last, ±0.004 eV):

**CC(=O)N(C=O)COC(=O)[C@]1(Cl)O[C@H]1SCN**

| conformer | shape | relative energy (eV) |
| --- | --- | --- |
| 1 | C1-C2-N4-C5 -5°; C2-N4-C5-O6 1°; C2-N4-C7-O8 -77°; N4-C7-O8-C9 -77°; C7-O8-C9-O10 -2° | 0.000 |
| 2 | C1-C2-N4-C5 174°; C2-N4-C5-O6 -176°; C2-N4-C7-O8 80°; N4-C7-O8-C9 176°; C7-O8-C9-O10 1° | 0.001 |
| 3 | C1-C2-N4-C5 1°; C2-N4-C5-O6 1°; C2-N4-C7-O8 75°; N4-C7-O8-C9 80°; C7-O8-C9-O10 8° | 0.029 |
| 4 | C1-C2-N4-C5 8°; C2-N4-C5-O6 -5°; C2-N4-C7-O8 -75°; N4-C7-O8-C9 129°; C7-O8-C9-O10 12° | 0.038 |
| 5 | C1-C2-N4-C5 3°; C2-N4-C5-O6 177°; C2-N4-C7-O8 -85°; N4-C7-O8-C9 179°; C7-O8-C9-O10 1° | 0.044 |

**COc1c[nH]c2cc(C)ccc12**

| conformer | shape | relative energy (eV) |
| --- | --- | --- |
| 1 | C1-O2-C3-C4 1° | 0.000 |
| 2 | C1-O2-C3-C4 -108° | 0.085 |